**Electron affinities of radicals (calculated, isolated molecules, 298.15 K, ±0.7 kcal/mol)**

radical: anion | electron affinity (kcal/mol)
C[Si](C)(C)c1cccnc1C[N]c1ccc2n[nH]cc2c1: C[Si](C)(C)c1cccnc1C[N-]c1ccc2n[nH]cc2c1 | 44.2
C[Si](C)(C)c1cccnc1CNc1ccc2c(c1)=C[N]N=2: C[Si](C)(C)c1cccnc1CNc1ccc2n[n-]cc2c1 | 60.3
C[Si](C)(C)c1cccc2c([S])c(NC(F)F)cc(Cl)c12: C[Si](C)(C)c1cccc2c([S-])c(NC(F)F)cc(Cl)c12 | 66.3
C[Si](C)(C)c1cccc2c(S)c([N]C(F)F)cc(Cl)c12: C[Si](C)(C)c1cccc2c(S)c([N-]C(F)F)cc(Cl)c12 | 67.9
C[Si](C)(C)c1cccc2c(S([NH])(=O)=O)cccc12: C[Si](C)(C)c1cccc2c(S([NH-])(=O)=O)cccc12 | 81.5
C[Si](C)(C)c1ccnn1C=Nc1cccc(C([O])=O)c1F: C[Si](C)(C)c1ccnn1C=Nc1cccc(C(=O)[O-])c1F | 87.4
C[Si](C)(C)c1ccn(C([O])=O)c1: C[Si](C)(C)c1ccn(C(=O)[O-])c1 | 98.1